Calculated forces (±0.009 eV/Å), one bond to hydrogen stretched or pressed. Atoms in the order of the SMILES, hydrogens last

| molecule | bond | relaxed length (Å) | length (Å) | force on H, away from its neighbour (eV/Å) | energy above the relaxed shape (eV) |
| --- | --- | --- | --- | --- | --- |
| C#C/C=C/C=C/C=C/c1ccc(N)cc1 | C11–H24 | 1.083 | 0.996 | 3.865 | 0.154 |
| Nc1ccc([C@@H]2CO2)s1 | C7–H15 | 1.082 | 1.405 | -4.619 | 1.014 |
| CN(/C=C/c1ccco1)CCN | C4–H17 | 1.080 | 1.404 | -4.840 | 1.056 |
| COC(=O)N1C=CNC=C1 | C1–H13 | 1.083 | 0.996 | 3.864 | 0.155 |
| CC(=O)[C@@H]1CC[C@@H](C(N)=O)C1=O | N9–H22 | 1.005 | 1.106 | -3.435 | 0.193 |
| C/N=C(/CCO)C(N)=O | N8–H18 | 1.008 | 1.310 | -5.162 | 1.091 |
| NC(=O)[C@H]1CC[C@H](c2ccc(Cl)cc2)CC1 | N1–H17 | 1.001 | 0.921 | 4.877 | 0.178 |